**Bond strengths of COC(=O)C(P(C)C)[Si](C)(CC#N)c1nc(O)nc(Cl)c1C, calculated (isolated molecules, 298.15 K, from a machine-learned potential, ±3 kJ/mol)**

bond: radicals formed; bond dissociation enthalpy (kJ/mol)
- C-P: COC(=O)[CH][Si](C)(CC#N)c1nc(O)nc(Cl)c1C + C[P]C; 301
- C-P: COC(=O)C([P]C)[Si](C)(CC#N)c1nc(O)nc(Cl)c1C + methyl radical ([CH3]); 312
- C-Si: COC(=O)[CH]P(C)C + Cc1c(Cl)nc(O)nc1[Si](C)CC#N; 349
- C-Si: COC(=O)C([Si](C)c1nc(O)nc(Cl)c1C)P(C)C + [CH2]C#N; 359
- C-H: COC(=O)[C](P(C)C)[Si](C)(CC#N)c1nc(O)nc(Cl)c1C + hydrogen atom ([H]); 360
- C-C: CO[C]=O + Cc1c(Cl)nc(O)nc1[Si](C)([CH]P(C)C)CC#N; 362
- C-O: methyl radical ([CH3]) + Cc1c(Cl)nc(O)nc1[Si](C)(CC#N)C(C([O])=O)P(C)C; 367
- C-H: [CH2]c1c(Cl)nc(O)nc1[Si](C)(CC#N)C(C(=O)OC)P(C)C + hydrogen atom ([H]); 380
- C-Cl: COC(=O)C(P(C)C)[Si](C)(CC#N)c1nc(O)n[c]c1C + chlorine atom ([Cl]); 384
- C-H: COC(=O)C(P(C)C)[Si](C)([CH]C#N)c1nc(O)nc(Cl)c1C + hydrogen atom ([H]); 385
- C-Si: COC(=O)C([Si](CC#N)c1nc(O)nc(Cl)c1C)P(C)C + methyl radical ([CH3]); 389
- C-Si: COC(=O)C([Si](C)CC#N)P(C)C + Cc1[c]nc(O)nc1Cl; 406
- C-H: [CH2]P(C)C(C(=O)OC)[Si](C)(CC#N)c1nc(O)nc(Cl)c1C + hydrogen atom ([H]); 410
- C-H: [CH2]OC(=O)C(P(C)C)[Si](C)(CC#N)c1nc(O)nc(Cl)c1C + hydrogen atom ([H]); 417
- O-H: COC(=O)C(P(C)C)[Si](C)(CC#N)c1nc([O])nc(Cl)c1C + hydrogen atom ([H]); 419
- C-O: methoxy radical (C[O]) + Cc1c(Cl)nc(O)nc1[Si](C)(CC#N)C([C]=O)P(C)C; 420
- C-H: [CH2][Si](CC#N)(c1nc(O)nc(Cl)c1C)C(C(=O)OC)P(C)C + hydrogen atom ([H]); 421
- C-C: COC(=O)C(P(C)C)[Si](C)(CC#N)c1[c]c(Cl)nc(O)n1 + methyl radical ([CH3]); 447
- C-O: COC(=O)C(P(C)C)[Si](C)(CC#N)c1n[c]nc(Cl)c1C + hydroxyl radical ([OH]); 493
- C-C: [CH2][Si](C)(c1nc(O)nc(Cl)c1C)C(C(=O)OC)P(C)C + [C]#N; 507